## Reaction enthalpies from bond strengths, calculated (isolated molecules, 298.15 K, bond dissociation enthalpies in kJ/mol, ±2 kJ/mol)

CCC=CC(C)C + CCl (chloromethane) -> C (methane) + CCC=CC(C)CCl; broken H-C in CCC=CC(C)C 426.6, C-Cl in CCl (chloromethane) 349.7; formed H-C in C (methane) 438.0, C-Cl in CCC=CC(C)CCl 358.4; ΔH 776.3 - 796.4 = -20.1 kJ/mol